## Calculated bonds broken and formed (gas phase, 298.15 K, bond dissociation enthalpies in kJ/mol, ±2 kJ/mol)

COC(Cl)NC(=O)c1ccccc1 + hydrogen chloride, Cl → O=C(Cl)c1ccccc1 + COC(N)Cl: ΔH 43 kJ/mol
  broken: C-N in COC(Cl)NC(=O)c1ccccc1 399, Cl-H in hydrogen chloride, Cl 431
  formed: C-Cl in O=C(Cl)c1ccccc1 351, N-H in COC(N)Cl 436

CS(=O)(=O)CC(=S)Br + water, O → CS(=O)(=O)CO + S=CBr: ΔH 56 kJ/mol
  broken: C-C in CS(=O)(=O)CC(=S)Br 350, O-H in water, O 496
  formed: C-O in CS(=O)(=O)CO 406, C-H in S=CBr 384

CC(=O)CCCCCC(C)=O + water, O → CC(=O)CCCO + 2-butanone, CCC(C)=O: ΔH 47 kJ/mol
  broken: C-C in CC(=O)CCCCCC(C)=O 377, O-H in water, O 496
  formed: C-O in CC(=O)CCCO 401, C-H in 2-butanone, CCC(C)=O 425